Tautomers, calculated (gas phase, 298.15 K, ±1.7 to 4 kJ/mol)

{"tautomer_a": "Cc1cccc(C(O)=CN(C)C)c1", "tautomer_b": "Cc1cccc(C(=O)CN(C)C)c1", "delta_h_a_to_b_kj_per_mol": -23.2, "delta_g_a_to_b_kj_per_mol": -22.8, "b_at_equilibrium": ">99"}
{"tautomer_a": "CSC1C=NC=CC1=O", "tautomer_b": "CSc1cnccc1O", "delta_h_a_to_b_kj_per_mol": -100.2, "delta_g_a_to_b_kj_per_mol": -98.3, "b_at_equilibrium": ">99"}
{"tautomer_a": "CSc1c[nH]ccc1=O", "tautomer_b": "CSc1cnccc1O", "delta_h_a_to_b_kj_per_mol": -21.7, "delta_g_a_to_b_kj_per_mol": -21.6, "b_at_equilibrium": ">99"}
{"tautomer_a": "CC(O)=NC1CC(=O)N(C(C)C)C1", "tautomer_b": "CC(=O)NC1CC(=O)N(C(C)C)C1", "delta_h_a_to_b_kj_per_mol": -54.5, "delta_g_a_to_b_kj_per_mol": -55.4, "b_at_equilibrium": ">99"}
{"tautomer_a": "C=C(O)NC1C=C(O)N(C(C)C)C1", "tautomer_b": "CC(=O)NC1CC(=O)N(C(C)C)C1", "delta_h_a_to_b_kj_per_mol": -223.6, "delta_g_a_to_b_kj_per_mol": -227.6, "b_at_equilibrium": ">99"}
{"tautomer_a": "C=C(O)NC1CC(=O)N(C(C)C)C1", "tautomer_b": "CC(=O)NC1CC(=O)N(C(C)C)C1", "delta_h_a_to_b_kj_per_mol": -107.0, "delta_g_a_to_b_kj_per_mol": -109.9, "b_at_equilibrium": ">99"}
{"tautomer_a": "CC(=O)NC1C=C(O)N(C(C)C)C1", "tautomer_b": "CC(=O)NC1CC(=O)N(C(C)C)C1", "delta_h_a_to_b_kj_per_mol": -111.1, "delta_g_a_to_b_kj_per_mol": -111.4, "b_at_equilibrium": ">99"}
{"tautomer_a": "OCc1cccc(OC=C(O)O)c1", "tautomer_b": "O=C(O)COc1cccc(CO)c1", "delta_h_a_to_b_kj_per_mol": -98.4, "delta_g_a_to_b_kj_per_mol": -95.7, "b_at_equilibrium": ">99"}
{"tautomer_a": "Cc1cc(S(N)(=O)=O)[nH]c(=O)c1OC(F)(F)F", "tautomer_b": "Cc1cc(S(N)(=O)=O)nc(O)c1OC(F)(F)F", "delta_h_a_to_b_kj_per_mol": 0.2, "delta_g_a_to_b_kj_per_mol": -2.3, "b_at_equilibrium": 72}
{"tautomer_a": "C=C(O)NCOc1cc(Cl)ccc1SCc1nnno1", "tautomer_b": "CC(=O)NCOc1cc(Cl)ccc1SCc1nnno1", "delta_h_a_to_b_kj_per_mol": -89.1, "delta_g_a_to_b_kj_per_mol": -95.8, "b_at_equilibrium": ">99"}
{"tautomer_a": "CC(O)=NCOc1cc(Cl)ccc1SCc1nnno1", "tautomer_b": "CC(=O)NCOc1cc(Cl)ccc1SCc1nnno1", "delta_h_a_to_b_kj_per_mol": -52.3, "delta_g_a_to_b_kj_per_mol": -56.2, "b_at_equilibrium": ">99"}